## Computed reaction enthalpies from bond strengths (isolated molecules, 298.15 K, bond dissociation enthalpies in kcal/mol, ±0.6 kcal/mol)

CSC(C)C(=O)NCC1CC1 + Cl (hydrogen chloride) -> CCl (chloromethane) + CSCC(=O)NCC1CC1
Broken: C-C in CSC(C)C(=O)NCC1CC1 79.3, Cl-H in Cl (hydrogen chloride) 103.0
Formed: C-Cl in CCl (chloromethane) 83.6, C-H in CSCC(=O)NCC1CC1 90.0
ΔH = 182.3 - 173.6 = 8.7 kcal/mol

CSC(CCO)C(=O)NCC(F)(F)F + Cl (hydrogen chloride) -> CSC(Cl)CCO + O=CNCC(F)(F)F
Broken: C-C in CSC(CCO)C(=O)NCC(F)(F)F 84.8, Cl-H in Cl (hydrogen chloride) 103.0
Formed: C-Cl in CSC(Cl)CCO 76.5, C-H in O=CNCC(F)(F)F 95.2
ΔH = 187.8 - 171.7 = 16.1 kcal/mol